Vibrations (calculated, gas phase, harmonic):

**C[Si](C)(C)N1CC(OC[C@@H]2C[C@@H]3CCC[C@H]23)C1, C14H27NOSi**

Vibrational wavenumbers, cm⁻¹: 19, 21, 35, 49, 64, 100, 112, 123, 136, 154, 160, 166, 187, 196, 211, 246, 260, 290, 303, 325, 347, 366, 429, 454, 497, 538, 592, 614, 638, 670, 690, 701, 719, 739, 757, 759, 772, 832, 856, 860, 864, 869, 886, 894, 895, 916, 936, 954, 968, 998, 1015, 1020, 1040, 1053, 1066, 1073, 1086, 1121, 1128, 1138, 1143, 1167, 1174, 1192, 1198, 1210, 1223, 1257, 1259, 1273, 1278, 1284, 1285, 1286, 1289, 1293, 1313, 1321, 1325, 1328, 1338, 1352, 1360, 1370, 1406, 1423, 1456, 1459, 1461, 1468, 1470, 1477, 1487, 1488, 1497, 1501, 1504, 1518, 1525, 2982, 2989, 2999, 3021, 3027, 3027, 3028, 3035, 3039, 3043, 3047, 3057, 3072, 3084, 3087, 3087, 3092, 3096, 3099, 3102, 3104, 3106, 3106, 3108, 3117, 3117, 3119
Zero-point energy: 10.622 eV
Entropy at 298.15 K (vibrations below 60 cm^-1 counted as 60): 606.0 J/(mol K)
Rotational constants (GHz): 0.922, 0.178, 0.171

**C[Si](C)(C)N1CC(OC[C@@H]2C[C@H]3CCC[C@@H]32)C1, C14H27NOSi**

Vibrational wavenumbers, cm⁻¹: 10, 18, 28, 48, 81, 96, 119, 127, 136, 139, 153, 160, 175, 191, 203, 207, 213, 271, 299, 307, 334, 375, 412, 462, 480, 510, 572, 598, 639, 670, 684, 690, 702, 755, 758, 764, 772, 810, 856, 859, 864, 869, 874, 897, 901, 917, 939, 953, 979, 990, 1022, 1039, 1055, 1058, 1068, 1074, 1108, 1127, 1139, 1144, 1154, 1180, 1193, 1200, 1205, 1224, 1227, 1246, 1248, 1262, 1268, 1282, 1284, 1285, 1288, 1293, 1294, 1299, 1319, 1321, 1322, 1359, 1395, 1409, 1419, 1452, 1456, 1458, 1460, 1468, 1469, 1477, 1488, 1492, 1501, 1504, 1517, 1520, 1525, 2977, 2980, 2997, 3005, 3009, 3020, 3021, 3023, 3027, 3028, 3051, 3054, 3060, 3067, 3074, 3089, 3089, 3095, 3101, 3102, 3107, 3107, 3108, 3117, 3119, 3120, 3122
Zero-point energy: 10.609 eV
Entropy at 298.15 K (vibrations below 60 cm^-1 counted as 60): 611.4 J/(mol K)
Rotational constants (GHz): 0.778, 0.189, 0.169

**C[Si](C)(C)N1CC(OC[C@@H]2C[C@H]3CCC[C@H]32)C1, C14H27NOSi**

Vibrational wavenumbers, cm⁻¹: 14, 20, 31, 44, 50, 105, 111, 127, 136, 146, 153, 163, 178, 197, 208, 220, 231, 258, 303, 315, 337, 382, 413, 450, 493, 548, 574, 620, 645, 671, 689, 701, 756, 760, 767, 773, 783, 840, 857, 860, 865, 869, 874, 898, 900, 915, 947, 950, 968, 973, 1006, 1021, 1050, 1051, 1070, 1070, 1097, 1130, 1133, 1139, 1152, 1159, 1173, 1186, 1196, 1207, 1225, 1236, 1262, 1270, 1280, 1283, 1285, 1288, 1290, 1293, 1296, 1306, 1322, 1323, 1340, 1349, 1356, 1384, 1391, 1437, 1456, 1459, 1461, 1468, 1470, 1477, 1479, 1486, 1493, 1503, 1510, 1513, 1526, 2968, 2980, 3000, 3005, 3021, 3024, 3028, 3028, 3033, 3035, 3038, 3041, 3056, 3078, 3082, 3087, 3088, 3093, 3101, 3102, 3104, 3105, 3107, 3108, 3117, 3118, 3124
Zero-point energy: 10.608 eV
Entropy at 298.15 K (vibrations below 60 cm^-1 counted as 60): 610.8 J/(mol K)
Rotational constants (GHz): 0.975, 0.155, 0.151

**C[Si](C)(C)N1C[C@@H]([N+](=O)[O-])CC[C@H]1C(F)F, C9H18F2N2O2Si**

Vibrational wavenumbers, cm⁻¹: 28, 39, 54, 57, 60, 104, 146, 148, 165, 174, 187, 192, 206, 211, 223, 230, 276, 296, 317, 358, 364, 402, 449, 481, 537, 564, 591, 639, 678, 693, 698, 718, 746, 766, 778, 783, 852, 863, 869, 879, 914, 927, 956, 1010, 1022, 1060, 1093, 1109, 1132, 1146, 1183, 1200, 1228, 1265, 1290, 1292, 1298, 1304, 1312, 1327, 1347, 1374, 1386, 1389, 1393, 1402, 1427, 1452, 1458, 1460, 1463, 1471, 1473, 1480, 1492, 1508, 1520, 1605, 3004, 3025, 3026, 3029, 3054, 3055, 3080, 3082, 3100, 3101, 3105, 3106, 3108, 3113, 3114, 3120, 3123, 3129
Zero-point energy: 7.530 eV
Entropy at 298.15 K (vibrations below 60 cm^-1 counted as 60): 582.0 J/(mol K)
Rotational constants (GHz): 0.568, 0.366, 0.271

**C[Si](C)(C)N1C[C@@]2(C#C[N+](=O)[O-])CCCC[C@@H]2[C@@H]1C(F)(F)F, C14H21F3N2O2Si**

Vibrational wavenumbers, cm⁻¹: 15, 21, 35, 42, 52, 64, 107, 117, 121, 137, 150, 157, 163, 173, 186, 196, 200, 206, 219, 227, 251, 275, 295, 303, 322, 335, 351, 400, 427, 457, 490, 520, 535, 544, 584, 595, 624, 648, 654, 678, 694, 697, 724, 741, 751, 771, 774, 816, 827, 846, 859, 865, 867, 880, 908, 916, 950, 962, 1017, 1053, 1066, 1082, 1103, 1114, 1129, 1141, 1164, 1182, 1188, 1197, 1208, 1232, 1259, 1285, 1291, 1292, 1298, 1305, 1313, 1330, 1350, 1360, 1366, 1377, 1382, 1391, 1394, 1406, 1437, 1456, 1460, 1463, 1469, 1474, 1480, 1490, 1494, 1497, 1508, 1522, 1568, 2308, 2977, 2998, 3013, 3020, 3027, 3028, 3029, 3032, 3043, 3052, 3086, 3087, 3089, 3094, 3104, 3105, 3105, 3108, 3113, 3127, 3129
Zero-point energy: 9.299 eV
Entropy at 298.15 K (vibrations below 60 cm^-1 counted as 60): 676.7 J/(mol K)
Rotational constants (GHz): 0.324, 0.204, 0.186

**C[Si](C)(C)N1C[C@@]2(C#C[N+](=O)[O-])CCCC[C@@H]2[C@H]1C(F)(F)F, C14H21F3N2O2Si**

Vibrational wavenumbers, cm⁻¹: 2, 29, 34, 44, 53, 67, 85, 106, 120, 142, 159, 161, 172, 179, 183, 194, 199, 209, 224, 244, 252, 282, 306, 313, 322, 332, 378, 410, 424, 461, 484, 524, 528, 546, 594, 596, 610, 644, 648, 680, 693, 697, 703, 740, 755, 768, 776, 803, 819, 855, 862, 866, 868, 884, 904, 909, 959, 962, 1010, 1048, 1064, 1078, 1105, 1120, 1125, 1140, 1158, 1175, 1192, 1197, 1204, 1251, 1258, 1287, 1290, 1291, 1295, 1300, 1311, 1321, 1343, 1360, 1365, 1372, 1376, 1384, 1392, 1402, 1430, 1457, 1459, 1463, 1470, 1473, 1479, 1490, 1494, 1497, 1509, 1521, 1568, 2305, 2996, 3020, 3024, 3026, 3026, 3027, 3034, 3035, 3039, 3042, 3087, 3088, 3094, 3100, 3103, 3104, 3107, 3114, 3117, 3121, 3122
Zero-point energy: 9.300 eV
Entropy at 298.15 K (vibrations below 60 cm^-1 counted as 60): 675.9 J/(mol K)
Rotational constants (GHz): 0.299, 0.244, 0.168